**Electron affinities of radicals (computed, isolated molecules, 298.15 K, from a machine-learned potential, ±2 kJ/mol)**

| radical | anion | electron affinity (kJ/mol) |
| --- | --- | --- |
| [NH]C(=O)CCCc1ccccc1 | [NH-]C(=O)CCCc1ccccc1 | 292.1 |
| NC(=O)[CH]CCc1ccccc1 | NC(=O)[CH-]CCc1ccccc1 | 157.5 |